Enthalpies of isomers, calculated (isolated molecules, 298.15 K, ±0.2 kcal/mol)

C11H20O2

isomer: ΔH relative to the lowest isomer listed (kcal/mol)
- OCCO[C@@H]1CCC[C@@H]2CCC[C@H]21: 0.0
- OCCO[C@@H]1CCC[C@H]2CCC[C@@H]21: 0.4
- OCCO[C@@H]1CCC[C@@H]2CCC[C@@H]21: 0.4
- OCCO[C@@H]1CCC[C@H]2CCC[C@H]21: 0.7

C10H21NOSi

- C=CCC/N=C(\C[Si](C)(C)C)OC: 0.0
- C=CCC/N=C(/C[Si](C)(C)C)OC: 4.7